Calculated positions (Å), relaxed molecules. Atoms in the order of the SMILES, hydrogens last

# CC(=O)[SiH2]Cc1cccs1

20
CC(=O)[SiH2]Cc1cccs1
C -1.469 2.202 -0.035
C -1.091 1.251 -1.135
O -0.378 1.596 -2.065
Si -1.638 -0.590 -1.135
C -0.035 -1.567 -1.127
C 0.781 -1.196 0.071
C 1.716 -0.201 0.181
C 2.245 -0.074 1.495
C 1.697 -0.969 2.368
S 0.540 -1.968 1.593
H -2.555 2.234 0.073
H -1.066 1.825 0.908
H -1.078 3.196 -0.238
H -2.428 -0.827 -2.360
H -2.446 -0.915 0.059
H 0.515 -1.310 -2.034
H -0.238 -2.638 -1.156
H 2.009 0.417 -0.656
H 3.001 0.642 1.777
H 1.920 -1.107 3.413

Double bond: C2=O3
Aromatic bonds: C6:C7, C6:S10, C7:C8, C8:C9, C9:S10

# C=C[C@H](C(C)=O)[S@@](C)=O

19
C=C[C@H](C(C)=O)[S@@](C)=O
C -1.668 2.005 1.032
C -0.839 1.431 0.161
C 0.081 0.315 0.527
C 1.282 0.176 -0.392
C 2.515 -0.419 0.215
O 1.199 0.490 -1.560
S -0.877 -1.278 0.518
C -1.354 -1.292 -1.212
O 0.087 -2.388 0.698
H -2.334 2.800 0.729
H -1.700 1.699 2.070
H -0.815 1.737 -0.877
H 0.396 0.373 1.569
H 2.831 0.174 1.074
H 3.309 -0.468 -0.523
H 2.258 -1.417 0.578
H -0.469 -1.262 -1.842
H -2.011 -0.450 -1.417
H -1.891 -2.228 -1.347

Double bonds: C1=C2, C4=O6, S7=O9

C3 [C@H]: H13, C4, S7 anticlockwise seen from C2

# C=C(C)/C=C/C=C\O

18
C=C(C)/C=C/C=C\O
C -1.564 -1.723 1.855
C -0.620 -0.938 1.313
C 0.607 -0.543 2.084
C -0.780 -0.449 -0.049
C 0.092 0.350 -0.697
C -0.110 0.819 -2.049
C 0.726 1.615 -2.732
O 1.907 2.124 -2.294
H -2.445 -2.002 1.295
H -1.470 -2.098 2.865
H 1.511 -0.890 1.582
H 0.585 -0.970 3.082
H 0.677 0.541 2.176
H -1.681 -0.758 -0.567
H 0.991 0.654 -0.169
H -1.011 0.510 -2.561
H 0.517 1.933 -3.742
H 2.066 1.827 -1.395

Double bonds: C1=C2, C4=C5, C6=C7

C4=C5 E: C2 and C6 on opposite sides
C6=C7 Z: C5 and O8 on the same side

# C=C[C@@H]1CC[C@@H]([N+](=O)[O-])CC1

24
C=C[C@@H]1CC[C@@H]([N+](=O)[O-])CC1
C 1.621 -0.916 3.095
C 0.926 -0.057 2.352
C 0.505 -0.301 0.936
C 1.111 0.744 -0.004
C 0.670 0.528 -1.449
C -0.848 0.545 -1.529
N -1.272 0.303 -2.950
O -1.905 1.185 -3.510
O -0.955 -0.763 -3.456
C -1.470 -0.511 -0.632
C -1.021 -0.291 0.810
H 1.931 -1.874 2.697
H 1.897 -0.686 4.113
H 0.629 0.898 2.779
H 0.869 -1.288 0.632
H 2.198 0.711 0.058
H 0.804 1.741 0.329
H 1.086 1.298 -2.099
H 1.023 -0.440 -1.808
H -1.240 1.534 -1.299
H -1.148 -1.494 -0.980
H -2.558 -0.471 -0.706
H -1.400 0.670 1.171
H -1.450 -1.062 1.451

Double bonds: C1=C2, N7=O8

C6 [C@@H]: H20, N7, C10 clockwise seen from C5